Molecules relaxed and distorted, computed positions (Å). Atoms in the order of the SMILES, hydrogens last

Cc1ccc([C@@H](CO)CCCO)cc1

6.02 eV higher:
{"atoms": ["C", "C", "C", "C", "C", "C", "C", "O", "C", "C", "C", "O", "C", "C", "H", "H", "H", "H", "H", "H", "H", "H", "H", "H", "H", "H", "H", "H", "H", "H", "H", "H"],
 "positions": [[2.27, -2.29, 3.96], [1.69, -1.44, 2.77], [1.8, 0.0, 2.84], [1.19, 0.61, 1.69], [0.76, -0.05, 0.67], [0.28, 1.0, -0.62], [0.83, 0.56, -1.96], [0.48, -0.71, -2.47], [-1.26, 0.75, -0.62], [-1.98, 1.94, -1.58], [-2.86, 1.25, -2.46], [-2.21, 0.29, -3.26], [0.72, -1.34, 0.46], [1.25, -1.95, 1.71], [2.48, -3.26, 3.65], [2.99, -1.75, 4.53], [1.32, -2.53, 4.66], [2.2, 0.37, 3.8], [1.21, 1.84, 1.97], [0.55, 1.95, -0.39], [1.82, 0.54, -1.8], [0.57, 1.35, -2.54], [-0.52, -0.49, -2.84], [-1.63, -0.21, -0.76], [-1.68, 0.93, 0.38], [-1.18, 2.32, -2.31], [-2.54, 2.53, -0.91], [-3.42, 1.95, -3.18], [-3.67, 0.69, -1.92], [-2.74, -0.24, -4.03], [0.39, -1.82, -0.49], [1.24, -3.08, 1.4]]}

Relaxed:
{"atoms": ["C", "C", "C", "C", "C", "C", "C", "O", "C", "C", "C", "O", "C", "C", "H", "H", "H", "H", "H", "H", "H", "H", "H", "H", "H", "H", "H", "H", "H", "H", "H", "H"],
 "positions": [[2.15, -2.31, 3.92], [1.68, -1.48, 2.75], [1.72, -0.09, 2.8], [1.26, 0.67, 1.73], [0.74, 0.08, 0.59], [0.22, 0.93, -0.55], [0.86, 0.58, -1.9], [0.37, -0.63, -2.47], [-1.31, 0.86, -0.6], [-1.95, 1.87, -1.58], [-2.93, 1.22, -2.53], [-2.2, 0.33, -3.37], [0.71, -1.32, 0.53], [1.17, -2.08, 1.6], [2.55, -3.27, 3.58], [2.92, -1.79, 4.48], [1.32, -2.52, 4.6], [2.12, 0.4, 3.68], [1.31, 1.76, 1.79], [0.51, 1.96, -0.33], [1.93, 0.45, -1.77], [0.71, 1.41, -2.6], [-0.5, -0.43, -2.84], [-1.59, -0.15, -0.88], [-1.69, 1.02, 0.4], [-1.18, 2.37, -2.18], [-2.47, 2.65, -1.03], [-3.42, 1.98, -3.14], [-3.69, 0.67, -1.97], [-2.81, -0.16, -3.92], [0.33, -1.81, -0.35], [1.14, -3.16, 1.54]]}

C[S@@](=O)[C@@H](CN)Cc1ccc([N+](=O)[O-])cc1

1.75 eV higher:
{"atoms": ["C", "S", "O", "C", "C", "N", "C", "C", "C", "C", "C", "N", "O", "O", "C", "C", "H", "H", "H", "H", "H", "H", "H", "H", "H", "H", "H", "H", "H", "H"],
 "positions": [[2.99, -0.59, -2.62], [3.25, 0.29, -1.07], [3.22, 1.74, -1.4], [1.68, -0.12, -0.23], [1.73, 0.57, 1.14], [1.46, 1.87, 0.74], [0.44, 0.25, -1.05], [-0.82, -0.06, -0.29], [-1.55, 0.94, 0.35], [-2.7, 0.64, 1.06], [-3.11, -0.68, 1.14], [-4.32, -1.0, 1.9], [-4.64, -2.18, 1.98], [-4.93, -0.08, 2.42], [-2.42, -1.7, 0.52], [-1.27, -1.38, -0.2], [2.2, -0.09, -3.18], [2.76, -1.63, -2.42], [3.93, -0.51, -3.16], [1.74, -1.2, -0.07], [0.95, 0.14, 1.76], [2.69, 0.32, 1.61], [2.18, 2.43, 0.42], [1.52, 2.44, 1.92], [0.48, 1.31, -1.3], [0.44, -0.32, -1.98], [-1.19, 1.96, 0.29], [-3.27, 1.41, 1.56], [-2.77, -2.72, 0.6], [-0.72, -2.17, -0.7]]}

Relaxed:
{"atoms": ["C", "S", "O", "C", "C", "N", "C", "C", "C", "C", "C", "N", "O", "O", "C", "C", "H", "H", "H", "H", "H", "H", "H", "H", "H", "H", "H", "H", "H", "H"],
 "positions": [[2.99, -0.59, -2.62], [3.25, 0.29, -1.07], [3.22, 1.74, -1.4], [1.68, -0.12, -0.23], [1.73, 0.57, 1.14], [1.48, 2.0, 1.01], [0.44, 0.25, -1.05], [-0.82, -0.06, -0.29], [-1.55, 0.94, 0.35], [-2.7, 0.64, 1.06], [-3.11, -0.68, 1.14], [-4.32, -1.0, 1.9], [-4.64, -2.18, 1.98], [-4.93, -0.08, 2.42], [-2.42, -1.7, 0.52], [-1.27, -1.38, -0.2], [2.2, -0.09, -3.18], [2.76, -1.63, -2.42], [3.93, -0.51, -3.16], [1.74, -1.2, -0.07], [0.95, 0.14, 1.76], [2.69, 0.32, 1.61], [2.18, 2.43, 0.42], [1.52, 2.44, 1.92], [0.48, 1.31, -1.3], [0.44, -0.32, -1.98], [-1.19, 1.96, 0.29], [-3.27, 1.41, 1.56], [-2.77, -2.72, 0.6], [-0.72, -2.17, -0.7]]}